Computed bond dissociation enthalpy by substituent (gas phase, 298.15 K, ±0.5 kcal/mol)

substituent,molecule,product,bond dissociation enthalpy (kcal/mol)
bromo,CC(=O)N1CCC(Br)CC1,CC(=O)N1C[CH]C(Br)CC1 + [H],97.4
acetamido,CC(=O)NC1CCN(C(C)=O)CC1,CC(=O)NC1[CH]CN(C(C)=O)CC1 + [H],99.1
methylsulfonyl,CC(=O)N1CCC(S(C)(=O)=O)CC1,CC(=O)N1C[CH]C(S(C)(=O)=O)CC1 + [H],99.2
chloro,CC(=O)N1CCC(Cl)CC1,CC(=O)N1C[CH]C(Cl)CC1 + [H],99.5
dimethylamino,CC(=O)N1CCC(N(C)C)CC1,CC(=O)N1C[CH]C(N(C)C)CC1 + [H],100.2
isopropyl,CC(=O)N1CCC(C(C)C)CC1,CC(=O)N1C[CH]C(C(C)C)CC1 + [H],100.2
phenyl,CC(=O)N1CCC(c2ccccc2)CC1,CC(=O)N1C[CH]C(c2ccccc2)CC1 + [H],100.4
H,CC(=O)N1CCCCC1,CC(=O)N1C[CH]CCC1 + [H],100.4
acetyl,CC(=O)C1CCN(C(C)=O)CC1,CC(=O)C1[CH]CN(C(C)=O)CC1 + [H],100.5
aminomethyl,CC(=O)N1CCC(CN)CC1,CC(=O)N1C[CH]C(CN)CC1 + [H],100.6
methyl,CC(=O)N1CCC(C)CC1,CC(=O)N1C[CH]C(C)CC1 + [H],100.7
methylthio,CSC1CCN(C(C)=O)CC1,CSC1[CH]CN(C(C)=O)CC1 + [H],100.7
vinyl,C=CC1CCN(C(C)=O)CC1,C=CC1[CH]CN(C(C)=O)CC1 + [H],100.9
nitro,CC(=O)N1CCC([N+](=O)[O-])CC1,CC(=O)N1C[CH]C([N+](=O)[O-])CC1 + [H],100.9
carboxy,CC(=O)N1CCC(C(=O)O)CC1,CC(=O)N1C[CH]C(C(=O)O)CC1 + [H],101.1
amino,CC(=O)N1CCC(N)CC1,CC(=O)N1C[CH]C(N)CC1 + [H],101.1
methoxycarbonyl,COC(=O)C1CCN(C(C)=O)CC1,COC(=O)C1[CH]CN(C(C)=O)CC1 + [H],101.2
hydroxy,CC(=O)N1CCC(O)CC1,CC(=O)N1C[CH]C(O)CC1 + [H],101.4
fluoro,CC(=O)N1CCC(F)CC1,CC(=O)N1C[CH]C(F)CC1 + [H],101.6
cyano,CC(=O)N1CCC(C#N)CC1,CC(=O)N1C[CH]C(C#N)CC1 + [H],101.9

substituent,molecule,product,bond dissociation enthalpy (kcal/mol)
methylsulfinyl,CS(=O)[SiH2]CC(F)F,CS(=O)[SiH]CC(F)F + [H],90.5
2-furyl,FC(F)C[SiH2]c1ccco1,FC(F)C[SiH]c1ccco1 + [H],91.6
4-nitrophenyl,O=[N+]([O-])c1ccc([SiH2]CC(F)F)cc1,O=[N+]([O-])c1ccc([SiH]CC(F)F)cc1 + [H],91.7
4-methoxyphenyl,COc1ccc([SiH2]CC(F)F)cc1,COc1ccc([SiH]CC(F)F)cc1 + [H],92.1
H,FC(F)C[SiH3],FC(F)C[SiH2] + [H],92.8
2-hydroxyethyl,OCC[SiH2]CC(F)F,OCC[SiH]CC(F)F + [H],93.7

substituent,molecule,product,bond dissociation enthalpy (kcal/mol)
benzyl,O=S(=O)(CCc1ccccc1)NCO,O=S(=O)(CCc1ccccc1)[N]CO + [H],104.3
H,CS(=O)(=O)NCO,CS(=O)(=O)[N]CO + [H],104.7
cyclopropyl,O=S(=O)(CC1CC1)NCO,O=S(=O)(CC1CC1)[N]CO + [H],104.8
methyl,CCS(=O)(=O)NCO,CCS(=O)(=O)[N]CO + [H],104.8
tert-butyl,CC(C)(C)CS(=O)(=O)NCO,CC(C)(C)CS(=O)(=O)[N]CO + [H],105.0
isopropyl,CC(C)CS(=O)(=O)NCO,CC(C)CS(=O)(=O)[N]CO + [H],105.0
vinyl,C=CCS(=O)(=O)NCO,C=CCS(=O)(=O)[N]CO + [H],105.0
bromo,O=S(=O)(CBr)NCO,O=S(=O)(CBr)[N]CO + [H],105.6
methoxy,COCS(=O)(=O)NCO,COCS(=O)(=O)[N]CO + [H],106.1
phenyl,O=S(=O)(Cc1ccccc1)NCO,O=S(=O)(Cc1ccccc1)[N]CO + [H],106.2
formyl,O=CCS(=O)(=O)NCO,O=CCS(=O)(=O)[N]CO + [H],106.5
methylthio,CSCS(=O)(=O)NCO,CSCS(=O)(=O)[N]CO + [H],106.6
fluoro,O=S(=O)(CF)NCO,O=S(=O)(CF)[N]CO + [H],106.6
cyano,N#CCS(=O)(=O)NCO,N#CCS(=O)(=O)[N]CO + [H],106.6
acetamido,CC(=O)NCS(=O)(=O)NCO,CC(=O)NCS(=O)(=O)[N]CO + [H],106.7
nitro,O=[N+]([O-])CS(=O)(=O)NCO,O=[N+]([O-])CS(=O)(=O)[N]CO + [H],107.0
chloro,O=S(=O)(CCl)NCO,O=S(=O)(CCl)[N]CO + [H],107.1
acetoxy,CC(=O)OCS(=O)(=O)NCO,CC(=O)OCS(=O)(=O)[N]CO + [H],107.9
dimethylamino,CN(C)CS(=O)(=O)NCO,CN(C)CS(=O)(=O)[N]CO + [H],107.9
methoxycarbonyl,COC(=O)CS(=O)(=O)NCO,COC(=O)CS(=O)(=O)[N]CO + [H],108.2